Computed reaction thermochemistry (isolated molecules, 298.15 K, ±2 kJ/mol):

reaction: ΔH (kJ/mol) | ΔG (kJ/mol) | log10 K
- CN(C)CCBr + methane, C → bromoethane, CCBr + trimethylamine, CN(C)C: 12.1 | 8.4 | -1.5
- CN(C)CCBr + chlorine, ClCl → CN(CCl)CCBr + hydrogen chloride, Cl: -144.0 | -139.5 | 24.4
- CN(C)CCCF + chlorine, ClCl → CN(CCl)CCCF + hydrogen chloride, Cl: -144.4 | -142.7 | 25.0
- CN(C)CCCF + chlorine, ClCl → CN(C)CC(Cl)CF + hydrogen chloride, Cl: -121.7 | -119.1 | 20.9
- CN(C)CCCN + methane, C → CCCN + trimethylamine, CN(C)C: 19.4 | 10.4 | -1.8
- CN(C)CCCN + chlorine, ClCl → CN(C)C(Cl)CCN + hydrogen chloride, Cl: -152.1 | -152.7 | 26.8